## Isomers (computed, isolated molecules, 298.15 K, ±0.01 eV)

### C8H8N2O2S

isomer,enthalpy above the lowest of these (eV)
NC(=O)/C=N\C(=O)Cc1cccs1,0.063
NC(=O)/C=N/C(=O)Cc1cccs1,0.000

### C6H14ClNOSi

isomer,enthalpy above the lowest of these (eV)
C[Si](C)(C)C/C(CCl)=N/O,0.139
C[Si](C)(C)C/C(CCl)=N\O,0.000

### C14H18N4O2S

isomer,enthalpy above the lowest of these (eV)
c1nc2nnc(O[C@H]3CCC[C@@H]4CCCS[C@@H]4C3)nc2o1,0.094
c1nc2nnc(O[C@H]3CCC[C@H]4CCCS[C@H]4C3)nc2o1,0.049
c1nc2nnc(O[C@H]3CCC[C@@H]4CCCS[C@H]4C3)nc2o1,0.031
c1nc2nnc(O[C@H]3CCC[C@H]4CCCS[C@@H]4C3)nc2o1,0.000